# Calculated effects of one substituent (isolated molecules, 298.15 K, machine-learned potential, ±0.02 eV)

## Bond dissociation enthalpy

substituent  molecule                 product                          bond dissociation enthalpy (eV)
acetyl       CSc1ccc(C(C)=O)s1        CSc1c[c]c(C(C)=O)s1 + [H]        4.984
methylthio   CSc1ccc(SC)s1            CSc1[c]cc(SC)s1 + [H]            5.020
methoxy      COc1ccc(SC)s1            COc1[c]cc(SC)s1 + [H]            5.024
ethynyl      C#Cc1ccc(SC)s1           C#Cc1[c]cc(SC)s1 + [H]           5.040
nitro        CSc1ccc([N+](=O)[O-])s1  CSc1c[c]c([N+](=O)[O-])s1 + [H]  5.122

## Deprotonation enthalpy

substituent                molecule                        product                            deprotonation enthalpy (eV)
4-(trifluoromethyl)phenyl  CSC(Nc1ccc(C(F)(F)F)cc1)C(=O)O  CS[C-](Nc1ccc(C(F)(F)F)cc1)C(=O)O  14.800
cyanomethyl                CSC(NCC#N)C(=O)O                CS[C-](NCC#N)C(=O)O                15.095
2-thienyl                  CSC(Nc1cccs1)C(=O)O             CS[C-](Nc1cccs1)C(=O)O             15.161
aminomethyl                CSC(NCN)C(=O)O                  CS[C-](NCN)C(=O)O                  15.432
H                          CSC(N)C(=O)O                    CS[C-](N)C(=O)O                    15.520

## Proton affinity

substituent       molecule              product                    proton affinity (eV)
trifluoromethoxy  OC(Br)COC(F)(F)F      [OH2+]C(Br)COC(F)(F)F      7.494
H                 CC(O)Br               CC([OH2+])Br               7.609
4-cyanophenyl     N#Cc1ccc(CC(O)Br)cc1  N#Cc1ccc(CC([OH2+])Br)cc1  7.690
vinyl             C=CCC(O)Br            C=CCC([OH2+])Br            7.891
allyl             C=CCCC(O)Br           C=CCCC([OH2+])Br           8.151